## Calculated enthalpies of isomers (isolated molecules, 298.15 K)

### C5H7F3N4O (±0.6 kcal/mol)

isomer: ΔH relative to the lowest isomer listed (kcal/mol)
COc1[nH]nc(C(F)(F)F)c1NN: 10.4
OCNNc1c[nH]nc1C(F)(F)F: 0.0

### C8H15NO2 (±0.2 kcal/mol)

CC[C@@H]1CCCN[C@@H]1C(=O)O: 0.2
CC[C@@H]1CCCN[C@H]1C(=O)O: 0.0